Computed bonds broken and formed (isolated molecules, 298.15 K, bond dissociation enthalpies in kJ/mol, ±2 kJ/mol):

COc1coc(N)n1 + hydrogen ([H][H]) → methanol (CO) + Nc1ncco1: ΔH -51.0 kJ/mol
  broken: O-C in COc1coc(N)n1 448.9, H-H in hydrogen ([H][H]) 435.4
  formed: O-H in methanol (CO) 438.1, C-H in Nc1ncco1 497.2

COc1coc([N+](=O)[O-])n1 + chlorine (ClCl) → O=[N+]([O-])c1nc(OCCl)co1 + hydrogen chloride (Cl): ΔH -121.1 kJ/mol
  broken: C-H in COc1coc([N+](=O)[O-])n1 415.0, Cl-Cl in chlorine (ClCl) 242.0
  formed: C-Cl in O=[N+]([O-])c1nc(OCCl)co1 347.0, H-Cl in hydrogen chloride (Cl) 431.1